# Bond lengths and angles (calculated, isolated molecules, atoms numbered as in the SMILES, hydrogens last)

## O=CCOC(=S)CCF

| bond | length (Å) |
| --- | --- |
| O1=C2 | 1.203 |
| C2-C3 | 1.516 |
| C3-O4 | 1.428 |
| O4-C5 | 1.333 |
| C5=S6 | 1.630 |
| C5-C7 | 1.504 |
| C7-C8 | 1.513 |
| C8-F9 | 1.388 |

| angle | value (degrees) |
| --- | --- |
| O1-C2-C3 | 121.7 |
| C2-C3-O4 | 111.0 |
| C3-O4-C5 | 117.4 |
| O4-C5-S6 | 125.4 |
| O4-C5-C7 | 110.5 |
| S6-C5-C7 | 124.1 |
| C5-C7-C8 | 110.8 |
| C7-C8-F9 | 109.2 |

## NC[C@H](CB(O)O)c1ccc(C(F)(F)F)cc1

| bond | length (Å) |
| --- | --- |
| N1-C2 | 1.459 |
| C2-C3 | 1.529 |
| C3-C4 | 1.534 |
| C4-B5 | 1.581 |
| B5-O6 | 1.363 |
| B5-O7 | 1.364 |
| C3-C8 | 1.511 |
| C8:C9 | 1.394 |
| C9:C10 | 1.391 |
| C10:C11 | 1.388 |
| C11-C12 | 1.498 |
| C12-F13 | 1.342 |
| C12-F14 | 1.338 |
| C12-F15 | 1.337 |
| C11:C16 | 1.392 |
| C16:C17 | 1.386 |
| C17:C8 | 1.397 |

| angle | value (degrees) |
| --- | --- |
| N1-C2-C3 | 110.8 |
| C2-C3-C4 | 110.5 |
| C2-C3-C8 | 110.7 |
| C4-C3-C8 | 112.7 |
| C3-C4-B5 | 117.4 |
| C4-B5-O6 | 117.1 |
| C4-B5-O7 | 125.4 |
| O6-B5-O7 | 117.4 |
| C3-C8-C9 | 121.0 |
| C3-C8-C17 | 120.7 |
| C9-C8-C17 | 118.3 |
| C8-C9-C10 | 121.2 |
| C9-C10-C11 | 119.6 |
| C10-C11-C12 | 120.1 |

## CC(=O)CC(=O)/C=C/CF

| bond | length (Å) |
| --- | --- |
| C1-C2 | 1.502 |
| C2=O3 | 1.211 |
| C2-C4 | 1.522 |
| C4-C5 | 1.524 |
| C5=O6 | 1.216 |
| C5-C7 | 1.474 |
| C7=C8 | 1.336 |
| C8-C9 | 1.488 |
| C9-F10 | 1.379 |

| angle | value (degrees) |
| --- | --- |
| C1-C2-O3 | 122.9 |
| C1-C2-C4 | 116.1 |
| O3-C2-C4 | 121.0 |
| C2-C4-C5 | 109.8 |
| C4-C5-O6 | 120.1 |
| C4-C5-C7 | 119.3 |
| O6-C5-C7 | 120.6 |
| C5-C7-C8 | 123.7 |
| C7-C8-C9 | 123.9 |
| C8-C9-F10 | 111.6 |

## COC/C=C/C=C/C=C/c1ccco1

| bond | length (Å) |
| --- | --- |
| C1-O2 | 1.411 |
| O2-C3 | 1.417 |
| C3-C4 | 1.495 |
| C4=C5 | 1.342 |
| C5-C6 | 1.446 |
| C6=C7 | 1.349 |
| C7-C8 | 1.441 |
| C8=C9 | 1.349 |
| C9-C10 | 1.437 |
| C10:C11 | 1.365 |
| C11:C12 | 1.428 |
| C12:C13 | 1.355 |
| C13:O14 | 1.359 |
| O14:C10 | 1.365 |

| angle | value (degrees) |
| --- | --- |
| C1-O2-C3 | 112.3 |
| O2-C3-C4 | 112.7 |
| C3-C4-C5 | 123.9 |
| C4-C5-C6 | 124.0 |
| C5-C6-C7 | 123.7 |
| C6-C7-C8 | 123.5 |
| C7-C8-C9 | 123.3 |
| C8-C9-C10 | 124.7 |
| C9-C10-C11 | 131.9 |
| C9-C10-O14 | 118.4 |
| C11-C10-O14 | 109.7 |
| C10-C11-C12 | 106.6 |
| C11-C12-C13 | 105.9 |
| C12-C13-O14 | 110.8 |

## COC/C=C/C=C\C=C/c1ccco1

| bond | length (Å) |
| --- | --- |
| C1-O2 | 1.411 |
| O2-C3 | 1.416 |
| C3-C4 | 1.495 |
| C4=C5 | 1.342 |
| C5-C6 | 1.449 |
| C6=C7 | 1.354 |
| C7-C8 | 1.445 |
| C8=C9 | 1.352 |
| C9-C10 | 1.440 |
| C10:C11 | 1.367 |
| C11:C12 | 1.426 |
| C12:C13 | 1.356 |
| C13:O14 | 1.359 |
| O14:C10 | 1.366 |

| angle | value (degrees) |
| --- | --- |
| C1-O2-C3 | 112.2 |
| O2-C3-C4 | 112.9 |
| C3-C4-C5 | 123.7 |
| C4-C5-C6 | 123.2 |
| C5-C6-C7 | 126.6 |
| C6-C7-C8 | 124.8 |
| C7-C8-C9 | 127.2 |
| C8-C9-C10 | 130.1 |
| C9-C10-C11 | 129.5 |
| C9-C10-O14 | 121.0 |
| C11-C10-O14 | 109.4 |
| C10-C11-C12 | 106.8 |
| C11-C12-C13 | 105.9 |
| C12-C13-O14 | 110.8 |

## CO[C@H]1C[C@H]2[C@@H](C(C)C)[C@H](C)[C@H]2[C@H]1[Si](C)(C)C

| bond | length (Å) |
| --- | --- |
| C1-O2 | 1.408 |
| O2-C3 | 1.426 |
| C3-C4 | 1.536 |
| C4-C5 | 1.535 |
| C5-C6 | 1.554 |
| C6-C7 | 1.518 |
| C7-C8 | 1.524 |
| C7-C9 | 1.524 |
| C6-C10 | 1.549 |
| C10-C11 | 1.514 |
| C10-C12 | 1.554 |
| C12-C13 | 1.532 |
| C13-Si14 | 1.887 |
| Si14-C15 | 1.868 |
| Si14-C16 | 1.873 |
| Si14-C17 | 1.871 |
| C13-C3 | 1.530 |
| C12-C5 | 1.561 |

| angle | value (degrees) |
| --- | --- |
| C1-O2-C3 | 112.9 |
| O2-C3-C4 | 112.9 |
| O2-C3-C13 | 108.7 |
| C4-C3-C13 | 104.7 |
| C3-C4-C5 | 107.1 |
| C4-C5-C6 | 119.1 |
| C4-C5-C12 | 105.4 |
| C6-C5-C12 | 89.2 |
| C5-C6-C7 | 119.9 |
| C5-C6-C10 | 90.1 |
| C7-C6-C10 | 118.5 |
| C6-C7-C8 | 110.7 |
| C6-C7-C9 | 110.5 |
| C8-C7-C9 | 110.6 |